## Electron affinities of radicals (computed, isolated molecules, 298.15 K, machine-learned potential, ±0.02 eV)

radical: anion; electron affinity (eV)
- [NH]CCOc1nnco1: [NH-]CCOc1nnco1; 1.270